Electron affinities of radicals, calculated (gas phase, 298.15 K, ±0.7 kcal/mol):

| radical | anion | electron affinity (kcal/mol) |
| --- | --- | --- |
| C[N]c1cccc(C(=O)NC2(OC)COCOC2)c1NN | C[N-]c1cccc(C(=O)NC2(OC)COCOC2)c1NN | 49.2 |
| CNc1cccc(C(=O)[N]C2(OC)COCOC2)c1NN | CNc1cccc(C(=O)[N-]C2(OC)COCOC2)c1NN | 80.2 |